Tautomers, computed (gas phase, 298.15 K, ±0.3 to 0.7 kcal/mol)

tautomer A: tautomer B | ΔH (A to B) (kcal/mol) | ΔG (A to B) (kcal/mol)
O=C(O)CCF: OC(O)=CCF | 23.4 | 23.9
O=C(O)CCN[N+](=O)[O-]: O=[N+]([O-])NCC=C(O)O | 21.5 | 22.2
O=C(O)CCOC(F)(F)F: OC(O)=CCOC(F)(F)F | 24.4 | 25.2
O=C(O)CCOc1ccccc1: OC(O)=CCOc1ccccc1 | 23.0 | 23.7
O=C(O)CCc1ccc(C(F)(F)F)cc1: OC(O)=CCc1ccc(C(F)(F)F)cc1 | 25.6 | 25.1
O=C(O)CCc1ccco1: OC(O)=CCc1ccco1 | 24.3 | 24.7
O=C(O)CCc1cccs1: OC(O)=CCc1cccs1 | 25.3 | 25.1
O=CCCC1CO1: OC=CCC1CO1 | 6.1 | 7.0
O=CCCC=O: OC=CC=CO | 12.2 | 13.0
O=CCCC=O: O=CCC=CO | 7.8 | 8.2
O=CCCCC(=O)O: O=C(O)CCC=CO | 5.7 | 6.5
O=CCCCC(=O)O: OC=CCC=C(O)O | 32.9 | 33.1
O=CCCCC(=O)O: O=CCCC=C(O)O | 21.3 | 22.2
O=CCCCCO: OC=CCCCO | 4.7 | 6.0
O=CCCc1ccc([N+](=O)[O-])cc1: O=[N+]([O-])c1ccc(CC=CO)cc1 | 8.9 | 8.6